# Calculated geometry (gas phase, Å, at the energy minimum)

22
C8H11ClO2
H -1.3260 0.2395 -2.2512
O 1.5272 -0.5349 -1.9848
O 1.8109 -0.4098 2.7339
Cl -0.0193 2.3277 1.4551
H 0.9697 0.0620 2.7520
C 2.0317 -0.7635 -0.9019
H 0.3355 1.5758 -0.7294
H -0.4611 -0.3422 1.4459
H -2.4540 1.1951 0.4268
H -2.0255 2.2151 -0.9535
C 2.1451 -0.6766 1.4649
H -0.4895 -1.6758 -1.1744
C -1.8315 0.0424 -1.3060
H -2.8486 -0.2745 -1.5263
H -1.7093 -1.6230 0.0916
C -0.3471 1.2570 0.0550
C -1.7828 1.2939 -0.4288
H 3.0797 -1.1069 -0.8334
H 3.1773 -0.9900 1.3778
C 1.3536 -0.5870 0.3769
C -1.0400 -1.0136 -0.5142
C -0.0958 -0.2106 0.4240

Structure: O=C/C(=C/O)[C@@H]1CCC[C@H]1Cl

27
C13H8N4OS
C 2.9854 3.3741 -0.5805
C -0.8541 -1.1978 0.8840
H -3.2901 -1.7751 -0.6138
N 1.7089 3.4653 -0.1143
H 4.5440 -0.0492 -1.6371
C -4.1994 -2.3820 2.3806
C 0.8799 -0.1409 -0.4912
N -4.4196 -2.2869 1.1005
N 3.6101 2.2956 -0.9785
C -2.1988 -1.6078 1.2571
C 1.5515 1.1121 -0.5111
C -3.2905 -1.8571 0.4623
C 2.8882 1.1432 -0.9356
O -1.3377 1.2017 -1.7227
S -2.6132 -1.9661 2.8912
N 2.8953 -1.2307 -1.2864
H -0.0417 -1.6825 1.4145
C 3.5106 -0.0748 -1.3150
H 1.1166 -2.2177 -0.9048
C 1.0150 2.3546 -0.0872
H 0.0013 2.4214 0.2870
C 1.5971 -1.2479 -0.8852
H -2.5578 0.5138 -0.2771
H -4.9462 -2.6919 3.0945
C -1.5622 0.5231 -0.7444
H 3.5361 4.3041 -0.6112
C -0.5289 -0.3005 -0.0752

Structure: O=C/C(=C\c1cncs1)c1cncc2ncncc12

29
C10H10F3NO5
F -0.0368 -1.7874 -1.4827
O 2.3267 0.1049 -1.2712
C -2.0648 2.0706 -2.6710
H -0.7915 -1.2949 2.3807
C -0.1679 -0.4817 2.0123
C 0.4467 -0.7303 0.5789
C 2.4745 -2.1253 1.4764
F -0.1677 -2.9889 0.2975
H 3.5009 -2.4234 1.2217
N 2.7847 -0.7806 -0.3292
H -3.4850 2.8368 -3.6057
H 0.9369 1.3605 0.4465
H 1.1962 -0.8851 3.2935
O 1.8992 -2.5664 2.4454
H 0.1446 0.9055 -1.9572
H -0.8138 1.6276 2.1263
F -1.6799 -1.5161 -0.1165
C 1.8919 -1.1443 0.5217
C -0.3673 -1.7577 -0.1886
O -1.4250 1.8911 -3.6764
H -2.3344 1.9585 -0.4985
C -1.6512 1.7153 -1.2993
C -0.4767 1.1163 -1.0968
H 3.1026 0.2598 -1.8176
C 0.0531 0.7544 0.2449
C -0.8767 0.7627 1.4727
O 0.7812 -0.0824 2.9616
H -1.9113 0.5594 1.2115
O -3.2889 2.6412 -2.6810

Structure: O=C/C(=N/O)[C@@]1(C(F)(F)F)[C@@H](O)C[C@@H]1/C=C/C(=O)O

29
C10H10F3NO5
C -0.7402 2.1225 0.4791
C -0.6325 0.6245 0.5111
H -0.0098 -1.9086 1.2024
C -0.6473 0.0039 1.9567
C 0.7783 -0.0515 0.3528
F -2.9120 0.4745 -0.0747
F -1.7179 -1.2915 -0.3889
O -2.3354 2.2813 2.2446
C 1.2005 -0.6266 -0.9529
C -1.6541 2.8343 1.4113
H -2.4109 0.1691 2.6451
H 1.2806 0.0486 -1.7947
N -0.1099 2.9567 -0.2689
H 1.5166 0.6944 0.6526
H -1.6602 3.9254 1.2826
C -1.6922 0.0380 -0.4076
C 1.5167 -1.9087 -1.1388
O -1.8125 -0.5616 2.4520
H 1.1131 3.1021 -1.6426
C 0.4420 -0.9790 1.5379
O 0.7399 2.3561 -1.1638
F -1.4796 0.4143 -1.6765
O 2.2097 -3.6937 -2.4734
C 1.9679 -2.3654 -2.4684
H 2.4926 -3.9112 -3.3703
O 2.1143 -1.6751 -3.4452
H 1.2301 -1.1820 2.2571
H -0.2415 0.7585 2.6363
H 1.4537 -2.6494 -0.3549

Structure: O=C/C(=N/O)[C@@]1(C(F)(F)F)[C@H](/C=C/C(=O)O)C[C@@H]1O